**Computed electron affinities of radicals (isolated molecules, 298.15 K, ±0.5 kcal/mol)**

| radical | anion | electron affinity (kcal/mol) |
| --- | --- | --- |
| CN(C)c1ccc([S])s1 | CN(C)c1ccc([S-])s1 | 44.3 |
| COC(=O)c1ccc(C[O])s1 | COC(=O)c1ccc(C[O-])s1 | 57.8 |
| COC(=O)c1ccc([O])s1 | COC(=O)c1ccc([O-])s1 | 61.4 |
| COc1ccc(C([O])=O)s1 | COc1ccc(C(=O)[O-])s1 | 84.7 |